Computed tautomers (isolated molecules, 298.15 K, machine-learned potential, ±2 kJ/mol)

| tautomer A | tautomer B | ΔH (A to B) (kJ/mol) | ΔG (A to B) (kJ/mol) |
| --- | --- | --- | --- |
| OCCCC(S)=C(F)F | OCCCC(=S)C(F)F | -21 | -19 |
| OCCC=C(S)C(F)F | OCCCC(=S)C(F)F | 7 | 12 |
| C=C(O)Nc1ccon1 | CC(=O)Nc1ccon1 | -102 | -103 |
| CC(O)=Nc1ccon1 | CC(=O)Nc1ccon1 | -26 | -30 |
| C=C(O)N=c1cco[nH]1 | CC(=O)Nc1ccon1 | -167 | -171 |
| CC(=O)N=c1cco[nH]1 | CC(=O)Nc1ccon1 | -66 | -66 |
| NC(O)=CS(=O)(=O)NCS | NC(=O)CS(=O)(=O)NCS | -54 | -55 |
| N=C(O)CS(=O)(=O)NCS | NC(=O)CS(=O)(=O)NCS | -62 | -62 |
| COC(O)=CC=CC(O)=CO | COC(=O)CC=CC(=O)CO | -111 | -112 |
| COC(O)=CC=CC(=O)CO | COC(=O)CC=CC(=O)CO | -70 | -72 |
| COC(=O)CC=CC(O)=CO | COC(=O)CC=CC(=O)CO | -29 | -30 |
| COC(=O)C=CCC(O)C=O | COC(=O)CC=CC(=O)CO | -15 | -19 |
| C=C(O)c1ccc(SC)nn1 | CSc1ccc(C(C)=O)nn1 | -36 | -40 |
| C=C(O)OC(C)CC1CO1 | CC(=O)OC(C)CC1CO1 | -112 | -113 |
| N#CC1=NC=CC(=Cc2ccccc2)N1 | N#Cc1nccc(Cc2ccccc2)n1 | -61 | -60 |
| N#CC1=NC(=Cc2ccccc2)C=CN1 | N#Cc1nccc(Cc2ccccc2)n1 | -66 | -63 |
| Cc1ccc(C2NC(O)=C2C(C)(C)C)cc1 | Cc1ccc(C2NC(=O)C2C(C)(C)C)cc1 | -132 | -131 |
| Cc1ccc(C2N=C(O)C2C(C)(C)C)cc1 | Cc1ccc(C2NC(=O)C2C(C)(C)C)cc1 | -68 | -69 |